Computed geometry and vibrations (gas phase, Å, at the energy minimum):

CSCCO[C@@]1(C)C[C@@H]2CCC[C@H]2C[C@@H]1C(F)(F)F, C14H23F3OS:

42
CSCCO[C@@]1(C)C[C@@H]2CCC[C@H]2C[C@@H]1C(F)(F)F C14H23F3OS
F 0.5149 -3.5013 1.9304
H 0.9296 -0.7302 -3.3815
H 3.6372 0.8136 -1.2819
H 0.0095 0.7632 -3.5103
C 2.1062 1.0370 -2.8617
H 2.1278 -1.1019 -1.1277
H 1.9741 2.0671 -3.1877
H 2.3248 1.9145 -0.8740
H -3.6971 2.3274 0.6405
F 2.4425 -2.6058 1.6601
H -0.0189 1.0197 -1.0867
H -0.2286 1.7467 2.4687
H 1.1574 0.7955 1.0396
C 1.7252 -0.1422 -0.7826
H 2.5123 -0.3075 1.2347
H -1.2218 2.8773 3.4223
C -0.5836 -1.0447 -1.1106
H -2.2156 0.9078 -0.7037
H -1.8886 -2.3716 1.8113
C -2.4277 0.6450 0.3359
H -3.0321 1.6689 2.1344
H 2.8495 0.5884 -3.5189
H 0.3221 -1.0847 2.2227
S -1.5395 3.1925 1.0567
H -3.2757 -0.0486 0.3501
H -1.3771 -3.2356 0.3545
C -0.7826 -1.1516 0.4090
C -2.8027 1.8998 1.0938
H 0.2312 3.4602 2.5938
C 1.5611 -0.1670 0.7234
C -0.6022 2.7636 2.5351
F 1.2850 -3.1916 -0.0542
C 0.5660 -1.2537 1.1715
C -1.7441 -2.2855 0.7360
H -2.7084 -2.0953 0.2670
O -1.2947 0.0781 0.9568
C 1.1974 -2.6359 1.1653
H -1.5573 -0.9121 -1.5876
C 2.5653 0.9783 -1.3835
C 0.3792 0.0692 -1.4629
H -0.1915 -1.9965 -1.4728
C 0.7716 0.2497 -2.9251

Frequencies (harmonic, cm-1): 23, 40, 57, 68, 78, 98, 113, 126, 143, 168, 185, 202, 254, 261, 279, 282, 295, 300, 321, 325, 334, 368, 398, 463, 498, 503, 517, 540, 588, 609, 623, 652, 687, 716, 748, 768, 787, 801, 822, 850, 884, 913, 929, 944, 953, 977, 985, 989, 999, 1005, 1016, 1039, 1066, 1077, 1085, 1108, 1125, 1136, 1145, 1148, 1176, 1180, 1197, 1216, 1231, 1242, 1246, 1267, 1274, 1285, 1288, 1303, 1311, 1324, 1328, 1333, 1342, 1347, 1354, 1358, 1392, 1398, 1415, 1422, 1423, 1428, 1453, 1471, 1491, 1495, 1497, 1498, 1500, 1501, 1512, 1521, 1521, 2998, 3000, 3012, 3036, 3037, 3041, 3048, 3050, 3052, 3058, 3059, 3065, 3067, 3086, 3090, 3095, 3111, 3111, 3115, 3127, 3136, 3142, 3161
Zero-point energy: 9.773 eV
Entropy at 298.15 K (vibrations below 60 cm^-1 counted as 60): 595.5 J/(mol K)
Rotational constants (GHz): 0.413, 0.267, 0.213

CSCCO[C@@]1(C)C[C@@H]2CCC[C@H]2C[C@H]1C(F)(F)F, C14H23F3OS:

42
CSCCO[C@@]1(C)C[C@@H]2CCC[C@H]2C[C@H]1C(F)(F)F C14H23F3OS
F 0.9312 -1.8087 -3.4127
C 1.0346 -2.7095 0.7856
C -2.5473 1.4407 -1.1452
H 3.5806 0.8830 1.2502
C 1.3463 -1.6838 -2.1384
C -1.7896 0.1359 -0.9224
H -0.7222 -0.1622 -2.7783
F 2.2707 -0.7201 -2.1315
H -3.1493 1.4337 -2.0528
H -4.4600 1.4533 -0.0642
H -0.5274 -2.2277 -1.4229
H -0.7051 -1.1553 2.0961
H -3.5212 -0.3192 1.1609
H 2.0605 3.3258 -1.1484
H 3.5793 2.5332 -0.7008
H 0.4698 -3.5520 0.3882
C -0.8823 -1.1327 1.0195
C 0.4467 -1.3924 0.2832
H 2.1578 -0.8644 2.3106
H 2.9728 1.3623 2.8343
O 1.3665 -0.3148 0.4765
C 1.6992 -0.0030 1.8124
H -1.8302 2.2594 -1.2330
H 0.9742 -2.7554 1.8724
C 2.4965 2.4922 -0.6029
C -3.4017 1.6077 0.1389
H 0.8105 0.2905 2.3784
H -2.4756 -0.7026 -1.1090
F 1.9721 -2.8314 -1.8420
C 0.1576 -1.3948 -1.2386
C -2.8689 0.5576 1.1452
C 2.6812 1.1480 1.8061
C -0.5179 -0.0950 -1.7098
H -3.2987 2.6147 0.5393
C -1.5123 0.1668 0.5727
H 0.1631 0.7424 -1.5517
H 2.0732 -2.8195 0.4877
S 2.0154 2.6842 1.1241
H 2.1232 1.5538 -0.9992
H -1.5572 -1.9672 0.8024
H -0.8041 0.9841 0.7560
H -2.8122 0.9425 2.1628

Frequencies (harmonic, cm-1): 27, 32, 49, 71, 72, 102, 106, 115, 156, 162, 168, 205, 241, 251, 263, 276, 295, 301, 311, 316, 322, 349, 402, 460, 493, 513, 524, 535, 594, 603, 620, 645, 688, 724, 743, 748, 775, 801, 836, 873, 892, 914, 933, 947, 956, 976, 983, 991, 999, 1001, 1018, 1054, 1073, 1078, 1087, 1112, 1124, 1130, 1145, 1154, 1172, 1176, 1214, 1220, 1225, 1234, 1248, 1267, 1273, 1283, 1294, 1304, 1315, 1325, 1326, 1328, 1340, 1342, 1355, 1363, 1381, 1406, 1413, 1416, 1422, 1428, 1453, 1473, 1491, 1492, 1495, 1500, 1501, 1503, 1513, 1520, 1521, 2969, 3000, 3006, 3023, 3034, 3042, 3043, 3046, 3050, 3052, 3058, 3060, 3066, 3075, 3088, 3097, 3110, 3113, 3116, 3118, 3138, 3153, 3173
Zero-point energy: 9.763 eV
Entropy at 298.15 K (vibrations below 60 cm^-1 counted as 60): 598.7 J/(mol K)
Rotational constants (GHz): 0.352, 0.312, 0.232

ClCc1cc(-c2ccco2)on1, C8H6ClNO2:

18
ClCc1cc(-c2ccco2)on1 C8H6ClNO2
Cl 0.6526 -2.5580 -3.6153
C -0.0952 -1.0281 -0.7098
N 2.1665 -0.9183 -0.6824
C 1.1369 -1.5826 -1.1438
H -3.3288 2.0124 1.6220
H 0.9239 -3.6628 -1.5706
O 1.6357 0.1111 0.0881
C 1.3784 -2.7737 -1.9967
H 2.4442 -2.9262 -2.1268
H -1.3267 3.5707 2.6392
O -1.7899 0.9195 0.7823
C -0.4335 1.0213 0.7968
C 0.2922 0.0258 0.0540
H 0.9764 2.3987 1.7119
H -1.0942 -1.3484 -0.9384
C -2.2606 1.9503 1.5325
C -0.0387 2.0908 1.5386
C -1.2392 2.6977 2.0183

Frequencies (harmonic, cm-1): 39, 55, 85, 108, 144, 259, 321, 362, 415, 473, 603, 634, 646, 708, 738, 756, 775, 811, 836, 890, 898, 904, 921, 958, 991, 1024, 1032, 1087, 1106, 1176, 1188, 1229, 1258, 1300, 1334, 1428, 1466, 1489, 1490, 1547, 1590, 1697, 3102, 3171, 3267, 3278, 3289, 3297
Zero-point energy: 3.482 eV
Entropy at 298.15 K (vibrations below 60 cm^-1 counted as 60): 424.1 J/(mol K)
Rotational constants (GHz): 2.418, 0.369, 0.330

O=C[C@H]1C=C[C@H](B(O)O)C=C1, C7H9BO3:

20
O=C[C@H]1C=C[C@H](B(O)O)C=C1 C7H9BO3
C -1.2154 -0.2285 -0.3534
H -2.9123 -3.0243 0.4673
O 3.4677 2.1483 -0.4940
H 1.7391 2.2364 -1.5253
H -0.2329 -1.5714 -1.8104
C -0.0325 -0.7818 -1.0967
C 0.4230 1.3176 0.7386
C 1.6184 0.6983 0.0685
H 2.0298 -0.8718 -1.4357
H -1.9827 0.0697 -1.0747
C 1.2275 -0.3983 -0.8833
H -1.6394 1.4610 1.0112
B -1.8276 -1.4210 0.5069
H -0.9445 -0.9217 2.1609
O -2.6363 -2.3155 -0.1183
H 2.3344 0.3344 0.8100
H 0.6159 2.1480 1.4073
O -1.5369 -1.5985 1.8252
C -0.8355 0.9344 0.5093
C 2.3400 1.7849 -0.7135

Frequencies (harmonic, cm-1): 29, 43, 50, 115, 135, 276, 291, 332, 419, 435, 446, 533, 554, 580, 602, 630, 671, 704, 764, 847, 913, 922, 938, 989, 1003, 1008, 1031, 1042, 1046, 1089, 1113, 1167, 1188, 1226, 1259, 1332, 1350, 1363, 1400, 1404, 1442, 1448, 1671, 1718, 1778, 2921, 3029, 3041, 3148, 3159, 3171, 3179, 3840, 3852
Zero-point energy: 4.255 eV
Entropy at 298.15 K (vibrations below 60 cm^-1 counted as 60): 428.2 J/(mol K)
Rotational constants (GHz): 2.982, 0.571, 0.533